Electron affinities of radicals (computed, gas phase, 298.15 K, ±2 kJ/mol):

radical                   anion                      electron affinity (kJ/mol)
[CH2]C(=O)c1nnns1         [CH2-]C(=O)c1nnns1         279.3
C=C[C](OC(C)=O)C(=O)OC    C=C[C-](OC(C)=O)C(=O)OC    178.7
[CH2]C(=O)OC(C=C)C(=O)OC  C=CC(OC([CH2-])=O)C(=O)OC  199.1
N#C[C]1COCC2CCOCNC12      N#C[C-]1COCC2CCOCNC12      169.4
N#CC1COCC2CCOC[N]C12      N#CC1COCC2CCOC[N-]C12      193.7
[O]CCCC(F)CC(F)(F)F       [O-]CCCC(F)CC(F)(F)F       242.0
CN(C)C[N]CC(F)(F)F        CN(C)C[N-]CC(F)(F)F        152.7
COC(=O)[CH]NCS            COC(=O)[CH-]NCS            132.6
COC(=O)CNC[S]             COC(=O)CNC[S-]             222.2
CC(C)(C)CC([NH])CCN       CC(C)(C)CC([NH-])CCN       102.6
CC(C)(C)CC(N)CC[NH]       CC(C)(C)CC(N)CC[NH-]       105.5